Electron affinities of radicals, calculated (gas phase, 298.15 K, from a machine-learned potential, ±2 kJ/mol)

radical: anion | electron affinity (kJ/mol)
C1=Nc2ncccc2[N]1: c1cnc2nc[n-]c2c1 | 333